# Reaction thermochemistry (computed, isolated molecules, 298.15 K, ±3 kJ/mol)

reaction: reaction enthalpy (kJ/mol), ΔG (kJ/mol)
CC(O)C(O)C1CCC1 + hydrogen ([H][H]) → CCC(C)C(O)C(C)O: -141.5, -110.2
CC(O)C(O)C1CCC1 + chlorine (ClCl) → CC(O)C(O)(Cl)C1CCC1 + hydrogen chloride (Cl): -157.7, -152.2
CC(O)C(O)C1CCC1 + methane (C) → 2-propanol (CC(C)O) + hydroxymethylcyclobutane (OCC1CCC1): 33.4, 22.3
CC(O)C(O)C1CCC1 + methane (C) → CC(O)CO + methylcyclobutane (CC1CCC1): 26.9, 16.8
CC(=O)Nc1cccc(C(=O)OCC(F)(F)F)c1 + chlorine (ClCl) → O=C(CCl)Nc1cccc(C(=O)OCC(F)(F)F)c1 + hydrogen chloride (Cl): -111.7, -106.1
CC(=O)Nc1cccc(C(=O)OCC(F)(F)F)c1 + methane (C) → ethane (CC) + O=CNc1cccc(C(=O)OCC(F)(F)F)c1: 37.3, 36.1
CC(=O)Nc1cccc(C(=O)OCC(F)(F)F)c1 + methane (C) → CC(=O)Nc1cccc(C)c1 + O=COCC(F)(F)F: 45.4, 29.9
CC(=O)Nc1cccc(C(=O)OCC(F)(F)F)c1 + chlorine (ClCl) → CC(=O)Nc1cccc(C(=O)OCC(F)(F)F)c1Cl + hydrogen chloride (Cl): -103.0, -99.4
O=C1OC(C(=O)O)CC1CO + methylamine (CN) → CNC(=O)C1CC(CO)C(=O)O1 + water (O): -40.4, -40.2
O=C1OC(C(=O)O)CC1CO + chlorine (ClCl) → O=C(O)C1CC(Cl)(CO)C(=O)O1 + hydrogen chloride (Cl): -113.8, -110.8
O=C1OC(C(=O)O)CC1CO + methane (C) → CC1CC(CO)C(=O)O1 + formic acid (O=CO): 14.2, 7.4
O=C1OC(C(=O)O)CC1CO → O=C1OCCC1CO + carbon dioxide (O=C=O): -33.5, -77.0